# Computed molecules in contact (isolated molecules, best geometry found, against the relaxed molecules far apart, machine-learned potential, ±0.1 kcal/mol)

{"pair": "thiophene (c1ccsc1) with isobutane (CC(C)C)", "interaction_energy_kcal_per_mol": -2.5}
{"pair": "O=C(Cl)CF with benzene (c1ccccc1)", "interaction_energy_kcal_per_mol": -5.4}
{"pair": "C=NC(=O)CN with benzonitrile (N#Cc1ccccc1)", "interaction_energy_kcal_per_mol": -5.6}
{"pair": "C[C@@H](F)C=O with hydrogen chloride (Cl)", "interaction_energy_kcal_per_mol": -5.8}
{"pair": "hydrogen chloride (Cl) with OC=O", "interaction_energy_kcal_per_mol": -6.5}
{"pair": "C=NC with ethanol (CCO)", "interaction_energy_kcal_per_mol": -6.9}
{"pair": "NC(=S)CO with aniline (Nc1ccccc1)", "interaction_energy_kcal_per_mol": -10.1}
{"pair": "hydrogen fluoride (F) with uracil (O=c1cc[nH]c(=O)[nH]1)", "interaction_energy_kcal_per_mol": -13.0}

23
c1ccsc1 and CC(C)C, interaction energy -2.5 kcal/mol
C 0.3587 2.4828 0.8211
C 0.5005 2.5459 -0.5925
C 1.7021 2.0533 -1.0164
S 2.6593 1.5119 0.2937
C 1.4566 1.9447 1.4301
H -0.5146 2.8176 1.3584
H -0.2507 2.9367 -1.2608
H 2.0715 1.9818 -2.0249
H 1.6169 1.7766 2.4810
C -0.1869 -1.6585 1.2342
C -0.8850 -1.7936 -0.1127
C 0.1321 -1.7858 -1.2469
C -1.9096 -0.6827 -0.3034
H 0.3674 -0.7186 1.2794
H 0.5187 -2.4742 1.3953
H -0.9062 -1.6653 2.0539
H -1.4117 -2.7521 -0.1309
H 0.6592 -0.8293 -1.2736
H -0.3526 -1.9309 -2.2128
H 0.8740 -2.5742 -1.1168
H -2.6542 -0.6913 0.4931
H -1.4147 0.2905 -0.2924
H -2.4309 -0.7853 -1.2560

19
O=C(Cl)CF and c1ccccc1, interaction energy -5.4 kcal/mol
O -1.7664 2.2965 -1.1603
C -0.7106 2.3053 -0.6354
Cl 0.7794 2.7783 -1.4980
C -0.3782 1.9484 0.7889
F -1.5196 1.6533 1.4773
H 0.1237 2.7958 1.2554
H 0.2868 1.0835 0.7805
C -0.2852 -0.8883 -1.3126
C 1.0972 -0.9051 -1.1494
C 1.6479 -1.2586 0.0786
C 0.8160 -1.5962 1.1429
C -0.5657 -1.5772 0.9798
C -1.1164 -1.2220 -0.2479
H -0.7138 -0.6069 -2.2643
H 1.7413 -0.6387 -1.9751
H 2.7212 -1.2721 0.2059
H 1.2437 -1.8721 2.0965
H -1.2119 -1.8293 1.8083
H -2.1895 -1.1947 -0.3713

25
C=NC(=O)CN and N#Cc1ccccc1, interaction energy -5.6 kcal/mol
C 1.7157 -1.5132 -1.2071
N 2.4451 -0.5052 -0.9473
C 2.0357 0.2779 0.1585
O 1.7736 -0.1907 1.2395
C 2.0549 1.7582 -0.1195
N 1.2353 2.4636 0.8461
H 0.8141 -1.7462 -0.6401
H 1.9998 -2.1665 -2.0240
H 1.6939 1.9205 -1.1371
H 3.1157 2.0390 -0.1198
H 1.2916 1.9995 1.7453
H 1.5510 3.4144 0.9658
N -0.9042 0.9485 3.3057
C -1.1350 0.4557 2.2838
C -1.4399 -0.1520 1.0196
C -1.8363 -1.4895 0.9724
C -2.1407 -2.0711 -0.2516
C -2.0510 -1.3234 -1.4216
C -1.6497 0.0086 -1.3700
C -1.3416 0.6015 -0.1524
H -1.9024 -2.0594 1.8874
H -2.4504 -3.1054 -0.2916
H -2.2932 -1.7784 -2.3716
H -1.5780 0.5870 -2.2801
H -1.0042 1.6267 -0.0902